**Geometry (computed, gas phase, Å, at the energy minimum)**

24
C7H11N3O3
C -0.71 -0.22 -0.21
C -0.89 -0.56 1.26
H 1.31 -0.95 -0.37
H -1.14 -1.03 -0.81
H -1.05 1.97 4.35
O -0.42 1.74 1.83
H 1.97 0.60 -2.27
O -0.50 0.19 3.45
H -1.26 0.69 -0.44
C -0.57 0.59 2.17
H -1.92 -0.85 1.47
H 0.69 1.72 4.18
H 0.33 1.17 -2.35
N 0.54 -0.39 -4.33
H 1.18 0.77 0.01
C 0.94 0.31 -2.06
O 0.47 -1.98 -2.65
C 0.62 -0.83 -2.98
C 0.76 -0.04 -0.59
H -0.27 -1.41 1.55
H -0.23 0.75 5.36
N 0.31 -1.34 -5.12
N 0.10 -2.13 -5.88
C -0.25 1.23 4.39

Structure: COC(=O)CCCCC(=O)N=[N+]=[N-]